Calculated proton affinities (gas phase, 298.15 K, machine-learned potential, ±1.8 kJ/mol)

CCC(C)OC:

ion formed	atom	proton affinity (kJ/mol)
CCC(C)[OH+]C	O	828.5

NC1COC(C=O)C1:

ion formed	atom	proton affinity (kJ/mol)
[NH3+]C1COC(C=O)C1	N	927.0
NC1C[OH+]C(C=O)C1	O	846.5

FC1CCNCC1:

ion formed	atom	proton affinity (kJ/mol)
FC1CC[NH2+]CC1	N	936.7